Effects of one substituent (computed, isolated molecules, 298.15 K, from a machine-learned potential, ±0.5 kcal/mol):

Bond dissociation enthalpy

substituent  molecule        product                    bond dissociation enthalpy (kcal/mol)
vinyl        C=CCCCCCC       [CH2]C=C + [CH2]CCCC       74.5
ethynyl      C#CCCCCCC       C#C[CH2] + [CH2]CCCC       78.2
methylthio   CCCCCCSC        [CH2]CCCC + [CH2]SC        81.3
methyl       CCCCCCC         [CH2]C + [CH2]CCCC         88.4
tert-butyl   CCCCCCC(C)(C)C  [CH2]CCCC + [CH2]C(C)(C)C  88.6

Deprotonation enthalpy

substituent      molecule               product                    deprotonation enthalpy (kcal/mol)
acetyl           CC(=O)CCCCNC(C)=O      CC(=O)[CH-]CCCNC(C)=O      347.2
methoxycarbonyl  COC(=O)CCCCNC(C)=O     COC(=O)[CH-]CCCNC(C)=O     355.7
methylsulfonyl   CC(=O)NCCCCS(C)(=O)=O  CC(=O)NCCC[CH-]S(C)(=O)=O  357.7
carbamoyl        CC(=O)NCCCCC(N)=O      CC(=O)NCCC[CH-]C(N)=O      358.1
cyano            CC(=O)NCCCCC#N         CC(=O)NCCC[CH-]C#N         362.9